## Conformers (computed, isolated molecules, atoms numbered as in the SMILES, hydrogens last, ±0.004 eV)

### NCc1nc(O)cc2c(CNc3nncn3C(F)(F)F)scc12

{"conformer": "1", "shape": "H24-N1-C2-C3 -57°; N1-C2-C3-N4 3°; N4-C5-O6-H28 0°; C8-C9-C10-N11 -87°; C9-C10-N11-C12 94°", "energy_above_the_lowest_ev": 0.000}
{"conformer": "2", "shape": "H24-N1-C2-C3 55°; N1-C2-C3-N4 -3°; N4-C5-O6-H28 0°; C8-C9-C10-N11 65°; C9-C10-N11-C12 179°", "energy_above_the_lowest_ev": 0.005}
{"conformer": "3", "shape": "H24-N1-C2-C3 57°; N1-C2-C3-N4 -1°; N4-C5-O6-H28 0°; C8-C9-C10-N11 -67°; C9-C10-N11-C12 -179°", "energy_above_the_lowest_ev": 0.006}
{"conformer": "4", "shape": "H24-N1-C2-C3 -65°; N1-C2-C3-N4 131°; N4-C5-O6-H28 0°; C8-C9-C10-N11 71°; C9-C10-N11-C12 178°", "energy_above_the_lowest_ev": 0.025}
{"conformer": "5", "shape": "H24-N1-C2-C3 60°; N1-C2-C3-N4 -96°; N4-C5-O6-H28 0°; C8-C9-C10-N11 64°; C9-C10-N11-C12 -177°", "energy_above_the_lowest_ev": 0.036}

### NCc1nc(OCNN)nnc1[N+](=O)[O-]

{"conformer": "1", "shape": "H16-N1-C2-C3 -111°; N1-C2-C3-N4 -132°; N4-C5-O6-C7 -180°; C5-O6-C7-N8 73°; O6-C7-N8-N9 55°", "energy_above_the_lowest_ev": 0.000}
{"conformer": "2", "shape": "H16-N1-C2-C3 -50°; N1-C2-C3-N4 26°; N4-C5-O6-C7 -179°; C5-O6-C7-N8 -74°; O6-C7-N8-N9 -55°", "energy_above_the_lowest_ev": 0.017}
{"conformer": "3", "shape": "H16-N1-C2-C3 169°; N1-C2-C3-N4 -26°; N4-C5-O6-C7 176°; C5-O6-C7-N8 72°; O6-C7-N8-N9 62°", "energy_above_the_lowest_ev": 0.023}
{"conformer": "4", "shape": "H16-N1-C2-C3 -87°; N1-C2-C3-N4 125°; N4-C5-O6-C7 179°; C5-O6-C7-N8 -179°; O6-C7-N8-N9 65°", "energy_above_the_lowest_ev": 0.033}
{"conformer": "5", "shape": "H16-N1-C2-C3 -107°; N1-C2-C3-N4 -133°; N4-C5-O6-C7 -180°; C5-O6-C7-N8 179°; O6-C7-N8-N9 -65°", "energy_above_the_lowest_ev": 0.038}

### NCc1nc(S(=O)(=O)Nc2ncc3ccc(O)cc3n2)c[nH]1

{"conformer": "1", "shape": "H23-N1-C2-C3 165°; N1-C2-C3-N4 154°; N4-C5-S6-O7 56°; C5-S6-N9-C10 -53°; S6-N9-C10-N11 167°", "energy_above_the_lowest_ev": 0.000}
{"conformer": "2", "shape": "H23-N1-C2-C3 164°; N1-C2-C3-N4 156°; N4-C5-S6-O7 174°; C5-S6-N9-C10 55°; S6-N9-C10-N11 11°", "energy_above_the_lowest_ev": 0.030}
{"conformer": "3", "shape": "H23-N1-C2-C3 -165°; N1-C2-C3-N4 -154°; N4-C5-S6-O7 172°; C5-S6-N9-C10 53°; S6-N9-C10-N11 -169°", "energy_above_the_lowest_ev": 0.037}
{"conformer": "4", "shape": "H23-N1-C2-C3 79°; N1-C2-C3-N4 -155°; N4-C5-S6-O7 173°; C5-S6-N9-C10 56°; S6-N9-C10-N11 10°", "energy_above_the_lowest_ev": 0.079}
{"conformer": "5", "shape": "H23-N1-C2-C3 -162°; N1-C2-C3-N4 -156°; N4-C5-S6-O7 176°; C5-S6-N9-C10 58°; S6-N9-C10-N11 6°", "energy_above_the_lowest_ev": 0.079}

### NCc1nc(S)c(S(N)(=O)=O)o1

{"conformer": "1", "shape": "H13-N1-C2-C3 59°; N1-C2-C3-N4 3°; N4-C5-S6-H17 -178°; C5-C7-S8-N9 116°; C7-S8-N9-H18 -62°", "energy_above_the_lowest_ev": 0.000}
{"conformer": "2", "shape": "H13-N1-C2-C3 58°; N1-C2-C3-N4 0°; N4-C5-S6-H17 -177°; C5-C7-S8-N9 114°; C7-S8-N9-H18 -102°", "energy_above_the_lowest_ev": 0.005}
{"conformer": "3", "shape": "H13-N1-C2-C3 -175°; N1-C2-C3-N4 136°; N4-C5-S6-H17 177°; C5-C7-S8-N9 -107°; C7-S8-N9-H18 -72°", "energy_above_the_lowest_ev": 0.058}
{"conformer": "4", "shape": "H13-N1-C2-C3 177°; N1-C2-C3-N4 -64°; N4-C5-S6-H17 -177°; C5-C7-S8-N9 117°; C7-S8-N9-H18 -100°", "energy_above_the_lowest_ev": 0.080}

19
NCc1nc(S)c(S(N)(=O)=O)o1 conformer 1, 0.000 eV
N -3.4739 -0.2525 -1.2598
C -2.6109 0.3751 -0.2846
C -1.1945 -0.1101 -0.2967
N -0.6597 -0.9695 -1.1012
C 0.6660 -1.0642 -0.6925
S 1.7211 -2.1442 -1.5473
C 0.8471 -0.2291 0.3665
S 2.1909 0.1500 1.3966
N 2.5460 1.7189 1.1648
O 1.7630 0.0435 2.7455
O 3.2802 -0.6018 0.8683
O -0.3537 0.3932 0.6298
H -3.4992 -1.2513 -1.1027
H -3.0905 -0.1302 -2.1877
H -3.0143 0.2185 0.7162
H -2.6030 1.4538 -0.4453
H 2.7812 -1.9017 -0.7649
H 2.8316 1.9494 0.2252
H 1.8726 2.3520 1.5698

19
NCc1nc(S)c(S(N)(=O)=O)o1 conformer 2, 0.005 eV
N 0.5387 3.5096 -1.2314
C 1.0994 2.1785 -1.1709
C 0.3173 1.2027 -0.3476
N -0.7778 1.4162 0.3075
C -1.0815 0.1955 0.8981
S -2.5096 0.0843 1.8776
C -0.1177 -0.6990 0.5462
S 0.1667 -2.3666 0.9046
N -0.0034 -3.1064 -0.5400
O 1.5275 -2.5296 1.2825
O -0.9151 -2.7496 1.7556
O 0.7917 -0.0541 -0.2585
H 0.4508 3.8881 -0.2976
H -0.4014 3.4710 -1.6022
H 2.1114 2.2263 -0.7674
H 1.1920 1.7739 -2.1792
H -2.2989 -1.1895 2.2331
H -0.8891 -3.5785 -0.6415
H 0.7991 -3.6729 -0.7691

19
NCc1nc(S)c(S(N)(=O)=O)o1 conformer 3, 0.058 eV
N 1.5435 0.5089 -2.6565
C 0.1386 0.1163 -2.6945
C -0.4413 0.1434 -1.3259
N -1.5856 0.6169 -0.9535
C -1.6586 0.3424 0.4061
S -3.0734 0.8379 1.2803
C -0.5157 -0.2992 0.7752
S 0.1217 -0.8742 2.2819
N 1.3343 0.1249 2.7036
O -0.9247 -0.6669 3.2270
O 0.7209 -2.1411 2.0570
O 0.2770 -0.4333 -0.3418
H 1.9037 0.5675 -3.5988
H 2.0884 -0.1968 -2.1787
H -0.0377 -0.8802 -3.1157
H -0.4244 0.8312 -3.2883
H -2.6755 0.3010 2.4413
H 2.1602 0.0194 2.1334
H 1.0484 1.0821 2.8481

19
NCc1nc(S)c(S(N)(=O)=O)o1 conformer 4, 0.080 eV
N -2.1657 2.1986 -1.4451
C -1.3650 1.1254 -2.0300
C -0.3099 0.7306 -1.0581
N 0.6670 1.4689 -0.6368
C 1.3509 0.6719 0.2682
S 2.7527 1.3249 1.0554
C 0.7209 -0.5354 0.3302
S 1.0106 -1.9996 1.2030
N -0.3017 -2.1398 2.1597
O 0.9649 -3.0965 0.2994
O 2.1579 -1.7237 2.0087
O -0.3523 -0.5023 -0.5255
H -2.8530 2.5168 -2.1148
H -1.5654 2.9866 -1.2367
H -1.9997 0.2619 -2.2150
H -0.8692 1.3946 -2.9674
H 3.0377 0.1990 1.7219
H -0.1429 -1.8371 3.1082
H -0.7379 -3.0448 2.0745

### NCc1nc2ccccc2cc1CCO

{"conformer": "1", "shape": "H16-N1-C2-C3 180°; N1-C2-C3-N4 104°; C11-C12-C13-C14 91°; C12-C13-C14-O15 -62°; C13-C14-O15-H29 62°", "energy_above_the_lowest_ev": 0.000}
{"conformer": "2", "shape": "H16-N1-C2-C3 -71°; N1-C2-C3-N4 -9°; C11-C12-C13-C14 80°; C12-C13-C14-O15 59°; C13-C14-O15-H29 -70°", "energy_above_the_lowest_ev": 0.025}
{"conformer": "3", "shape": "H16-N1-C2-C3 179°; N1-C2-C3-N4 109°; C11-C12-C13-C14 -78°; C12-C13-C14-O15 69°; C13-C14-O15-H29 -168°", "energy_above_the_lowest_ev": 0.038}
{"conformer": "4", "shape": "H16-N1-C2-C3 -55°; N1-C2-C3-N4 5°; C11-C12-C13-C14 -90°; C12-C13-C14-O15 -178°; C13-C14-O15-H29 -179°", "energy_above_the_lowest_ev": 0.040}
{"conformer": "5", "shape": "H16-N1-C2-C3 -60°; N1-C2-C3-N4 -6°; C11-C12-C13-C14 89°; C12-C13-C14-O15 176°; C13-C14-O15-H29 64°", "energy_above_the_lowest_ev": 0.052}

### NCc1nc2nsnc2nc1/C=C(/C=N\O)c1nnn[nH]1

{"conformer": "1", "shape": "H22-N1-C2-C3 -54°; N1-C2-C3-N4 109°; N10-C11-C12-C13 -21°; C12-C13-C14-N15 38°; C14-N15-O16-H28 175°; hydrogen bond N1-H···O16 2.26 Å; hydrogen bond N21-H···N10 1.89 Å", "energy_above_the_lowest_ev": 0.000}
{"conformer": "2", "shape": "H22-N1-C2-C3 171°; N1-C2-C3-N4 107°; N10-C11-C12-C13 24°; C12-C13-C14-N15 -39°; C14-N15-O16-H28 -172°; hydrogen bond N21-H···N10 1.89 Å", "energy_above_the_lowest_ev": 0.007}
{"conformer": "3", "shape": "H22-N1-C2-C3 -53°; N1-C2-C3-N4 3°; N10-C11-C12-C13 -6°; C12-C13-C14-N15 35°; C14-N15-O16-H28 174°; hydrogen bond N21-H···N10 1.85 Å", "energy_above_the_lowest_ev": 0.022}
{"conformer": "4", "shape": "H22-N1-C2-C3 172°; N1-C2-C3-N4 105°; N10-C11-C12-C13 37°; C12-C13-C14-N15 24°; C14-N15-O16-H28 176°; hydrogen bond N21-H···N10 1.92 Å", "energy_above_the_lowest_ev": 0.034}
{"conformer": "5", "shape": "H22-N1-C2-C3 -34°; N1-C2-C3-N4 10°; N10-C11-C12-C13 9°; C12-C13-C14-N15 -34°; C14-N15-O16-H28 -174°; hydrogen bond N21-H···N10 1.85 Å", "energy_above_the_lowest_ev": 0.066}